# Bonds broken and formed (calculated, isolated molecules, 298.15 K, bond dissociation enthalpies in kJ/mol, ±2 kJ/mol)

ClCC(Br)CCl + CCl -> CC(Br)CCl + ClCCl; broken C-C in ClCC(Br)CCl 362.4, C-Cl in CCl 349.7; formed C-C in CC(Br)CCl 376.4, C-Cl in ClCCl 329.8; ΔH 712.1 - 706.2 = 5.9 kJ/mol

COC(=O)C1CCCCO1 + C -> COC + O=CC1CCCCO1; broken O-C in COC(=O)C1CCCCO1 412.5, C-H in C 438.0; formed O-C in COC 349.5, C-H in O=CC1CCCCO1 377.6; ΔH 850.5 - 727.1 = 123.4 kJ/mol